Bond strengths (calculated, isolated molecules, 298.15 K, ±0.02 eV)

CC(C)(C)N1CCC(C#N)CC1=O:

bond	radicals formed	bond dissociation enthalpy (eV)
C-C	CC(C)(C)N1CC[CH]CC1=O + [C]#N	5.094
C-H	[CH2]C(C)(C)N1CCC(C#N)CC1=O + hydrogen atom, [H]	4.404
C-H	CC(C)(C)N1C[CH]C(C#N)CC1=O + hydrogen atom, [H]	4.354
C-H	CC(C)(C)N1CCC(C#N)[CH]C1=O + hydrogen atom, [H]	4.132
C-H	CC(C)(C)N1[CH]CC(C#N)CC1=O + hydrogen atom, [H]	3.915
C-H	CC(C)(C)N1CC[C](C#N)CC1=O + hydrogen atom, [H]	3.871
C-N	tert-butyl radical, C[C](C)C + N#CC1CC[N]C(=O)C1	3.786
C-C	methyl radical, [CH3] + C[C](C)N1CCC(C#N)CC1=O	3.566

CC(C)(C)N1CCC(C(=O)O)CC1=O:

bond	radicals formed	bond dissociation enthalpy (eV)
O-H	CC(C)(C)N1CCC(C([O])=O)CC1=O + hydrogen atom, [H]	4.765
C-O	CC(C)(C)N1CCC([C]=O)CC1=O + hydroxyl radical, [OH]	4.754
C-H	[CH2]C(C)(C)N1CCC(C(=O)O)CC1=O + hydrogen atom, [H]	4.406
C-H	CC(C)(C)N1C[CH]C(C(=O)O)CC1=O + hydrogen atom, [H]	4.356
C-H	CC(C)(C)N1CCC(C(=O)O)[CH]C1=O + hydrogen atom, [H]	4.076
C-H	CC(C)(C)N1CC[C](C(=O)O)CC1=O + hydrogen atom, [H]	3.929
C-H	CC(C)(C)N1[CH]CC(C(=O)O)CC1=O + hydrogen atom, [H]	3.921
C-C	CC(C)(C)N1CC[CH]CC1=O + O=[C]O	3.905
C-N	tert-butyl radical, C[C](C)C + O=C1CC(C(=O)O)CC[N]1	3.751
C-C	methyl radical, [CH3] + C[C](C)N1CCC(C(=O)O)CC1=O	3.582

CC(C)(C)N1CCC(C(F)(F)F)CC1=O:

bond	radicals formed	bond dissociation enthalpy (eV)
C-F	CC(C)(C)N1CCC([C](F)F)CC1=O + fluorine atom, [F]	5.536
C-H	[CH2]C(C)(C)N1CCC(C(F)(F)F)CC1=O + hydrogen atom, [H]	4.426
C-H	CC(C)(C)N1C[CH]C(C(F)(F)F)CC1=O + hydrogen atom, [H]	4.331
C-C	CC(C)(C)N1CC[CH]CC1=O + F[C](F)F	4.281
C-H	CC(C)(C)N1CC[C](C(F)(F)F)CC1=O + hydrogen atom, [H]	4.275
C-H	CC(C)(C)N1CCC(C(F)(F)F)[CH]C1=O + hydrogen atom, [H]	4.110
C-H	CC(C)(C)N1[CH]CC(C(F)(F)F)CC1=O + hydrogen atom, [H]	3.924
C-N	tert-butyl radical, C[C](C)C + O=C1CC(C(F)(F)F)CC[N]1	3.770
C-C	methyl radical, [CH3] + C[C](C)N1CCC(C(F)(F)F)CC1=O	3.603

CC(C)(C)N1CCC(C=O)CC1=O:

bond	radicals formed	bond dissociation enthalpy (eV)
C-H	[CH2]C(C)(C)N1CCC(C=O)CC1=O + hydrogen atom, [H]	4.400
C-H	CC(C)(C)N1C[CH]C(C=O)CC1=O + hydrogen atom, [H]	4.338
C-H	CC(C)(C)N1CCC(C=O)[CH]C1=O + hydrogen atom, [H]	4.051
C-H	CC(C)(C)N1[CH]CC(C=O)CC1=O + hydrogen atom, [H]	3.920
C-H	CC(C)(C)N1CCC([C]=O)CC1=O + hydrogen atom, [H]	3.889
C-H	CC(C)(C)N1CC[C](C=O)CC1=O + hydrogen atom, [H]	3.760
C-N	tert-butyl radical, C[C](C)C + O=CC1CC[N]C(=O)C1	3.751
C-C	methyl radical, [CH3] + C[C](C)N1CCC(C=O)CC1=O	3.557
C-C	CC(C)(C)N1CC[CH]CC1=O + formyl radical, [CH]=O	3.509

CC(C)(C)N1CCC(CO)CC1=O:

bond	radicals formed	bond dissociation enthalpy (eV)
O-H	CC(C)(C)N1CCC(C[O])CC1=O + hydrogen atom, [H]	4.550
C-H	[CH2]C(C)(C)N1CCC(CO)CC1=O + hydrogen atom, [H]	4.429
C-H	CC(C)(C)N1C[CH]C(CO)CC1=O + hydrogen atom, [H]	4.284
C-H	CC(C)(C)N1CC[C](CO)CC1=O + hydrogen atom, [H]	4.205
C-H	CC(C)(C)N1CCC([CH]O)CC1=O + hydrogen atom, [H]	4.131
C-O	[CH2]C1CCN(C(C)(C)C)C(=O)C1 + hydroxyl radical, [OH]	4.114
C-H	CC(C)(C)N1CCC(CO)[CH]C1=O + hydrogen atom, [H]	4.064
C-H	CC(C)(C)N1[CH]CC(CO)CC1=O + hydrogen atom, [H]	3.931
C-N	tert-butyl radical, C[C](C)C + O=C1CC(CO)CC[N]1	3.732
C-C	CC(C)(C)N1CC[CH]CC1=O + [CH2]O	3.695
C-C	methyl radical, [CH3] + C[C](C)N1CCC(CO)CC1=O	3.555

CC(C)(C)N1CCC(Cc2ccccc2)CC1=O:

bond	radicals formed	bond dissociation enthalpy (eV)
C-H	CC(C)(C)N1CCC(Cc2cc[c]cc2)CC1=O + hydrogen atom, [H]	4.898
C-H	CC(C)(C)N1CCC(Cc2c[c]ccc2)CC1=O + hydrogen atom, [H]	4.878
C-H	CC(C)(C)N1CCC(Cc2[c]cccc2)CC1=O + hydrogen atom, [H]	4.875
C-C	[CH2]C1CCN(C(C)(C)C)C(=O)C1 + phenyl radical, [c]1ccccc1	4.508
C-H	[CH2]C(C)(C)N1CCC(Cc2ccccc2)CC1=O + hydrogen atom, [H]	4.398
C-H	CC(C)(C)N1C[CH]C(Cc2ccccc2)CC1=O + hydrogen atom, [H]	4.290
C-H	CC(C)(C)N1CC[C](Cc2ccccc2)CC1=O + hydrogen atom, [H]	4.153
C-H	CC(C)(C)N1CCC(Cc2ccccc2)[CH]C1=O + hydrogen atom, [H]	4.060
C-H	CC(C)(C)N1[CH]CC(Cc2ccccc2)CC1=O + hydrogen atom, [H]	3.911
C-H	CC(C)(C)N1CCC([CH]c2ccccc2)CC1=O + hydrogen atom, [H]	3.857
C-N	tert-butyl radical, C[C](C)C + O=C1CC(Cc2ccccc2)CC[N]1	3.727
C-C	methyl radical, [CH3] + C[C](C)N1CCC(Cc2ccccc2)CC1=O	3.554
C-C	CC(C)(C)N1CC[CH]CC1=O + benzyl radical, [CH2]c1ccccc1	3.324

CC(C)(C)N1CCC(Cl)CC1=O:

bond	radicals formed	bond dissociation enthalpy (eV)
C-H	[CH2]C(C)(C)N1CCC(Cl)CC1=O + hydrogen atom, [H]	4.398
C-H	CC(C)(C)N1C[CH]C(Cl)CC1=O + hydrogen atom, [H]	4.293
C-H	CC(C)(C)N1CC[C](Cl)CC1=O + hydrogen atom, [H]	4.190
C-H	CC(C)(C)N1CCC(Cl)[CH]C1=O + hydrogen atom, [H]	4.065
C-H	CC(C)(C)N1[CH]CC(Cl)CC1=O + hydrogen atom, [H]	3.930
C-N	tert-butyl radical, C[C](C)C + O=C1CC(Cl)CC[N]1	3.768
C-Cl	CC(C)(C)N1CC[CH]CC1=O + chlorine atom, [Cl]	3.643
C-C	methyl radical, [CH3] + C[C](C)N1CCC(Cl)CC1=O	3.570

CC(C)(C)N1CCC(S)CC1=O:

bond	radicals formed	bond dissociation enthalpy (eV)
C-H	[CH2]C(C)(C)N1CCC(S)CC1=O + hydrogen atom, [H]	4.402
C-H	CC(C)(C)N1C[CH]C(S)CC1=O + hydrogen atom, [H]	4.275
C-H	CC(C)(C)N1CCC(S)[CH]C1=O + hydrogen atom, [H]	4.054
C-H	CC(C)(C)N1CC[C](S)CC1=O + hydrogen atom, [H]	4.026
C-H	CC(C)(C)N1[CH]CC(S)CC1=O + hydrogen atom, [H]	3.917
S-H	CC(C)(C)N1CCC([S])CC1=O + hydrogen atom, [H]	3.808
C-N	tert-butyl radical, C[C](C)C + O=C1CC(S)CC[N]1	3.749
C-C	methyl radical, [CH3] + C[C](C)N1CCC(S)CC1=O	3.558
C-S	CC(C)(C)N1CC[CH]CC1=O + sulfanyl radical, [SH]	3.170